# Vibrations, computed (gas phase, harmonic)

## C=Cc1cnc(SC)nc1, C7H8N2S

Frequencies (harmonic, cm-1): 28, 89, 112, 154, 175, 225, 291, 359, 389, 402, 466, 512, 649, 652, 682, 748, 794, 835, 928, 959, 983, 989, 993, 1016, 1039, 1060, 1195, 1222, 1266, 1285, 1333, 1362, 1405, 1446, 1467, 1469, 1482, 1574, 1631, 1683, 3061, 3153, 3158, 3160, 3161, 3165, 3173, 3250
Zero-point energy: 86.7 kcal/mol
Entropy at 298.15 K (vibrations below 60 cm^-1 counted as 60): 409.7 J/(mol K)
Rotational constants (GHz): 4.086, 0.592, 0.519

## C=Cc1cncnc1, C6H6N2

Frequencies (harmonic, cm-1): 46, 197, 223, 387, 406, 453, 584, 638, 681, 743, 819, 930, 938, 989, 1009, 1017, 1043, 1064, 1137, 1201, 1214, 1262, 1331, 1380, 1438, 1462, 1476, 1599, 1629, 1685, 3155, 3160, 3162, 3172, 3197, 3250
Zero-point energy: 68.7 kcal/mol
Entropy at 298.15 K (vibrations below 60 cm^-1 counted as 60): 341.3 J/(mol K)
Rotational constants (GHz): 5.501, 1.607, 1.248

## C=Cc1ncc(C(N)=O)cn1, C7H7N3O

Frequencies (harmonic, cm-1): 50, 65, 127, 156, 248, 260, 334, 350, 404, 437, 483, 507, 554, 616, 649, 657, 717, 762, 846, 852, 973, 976, 1010, 1023, 1047, 1054, 1096, 1169, 1219, 1259, 1313, 1334, 1384, 1409, 1445, 1488, 1585, 1630, 1638, 1681, 1762, 3159, 3162, 3198, 3203, 3260, 3600, 3733
Zero-point energy: 85.6 kcal/mol
Entropy at 298.15 K (vibrations below 60 cm^-1 counted as 60): 408.6 J/(mol K)
Rotational constants (GHz): 3.614, 0.610, 0.525

## C=Cc1ncc(CN)cn1, C7H9N3

Frequencies (harmonic, cm-1): 38, 76, 126, 186, 218, 264, 336, 403, 410, 449, 501, 594, 656, 660, 740, 840, 849, 859, 960, 967, 999, 1002, 1024, 1046, 1056, 1078, 1178, 1212, 1253, 1264, 1309, 1315, 1328, 1412, 1438, 1441, 1484, 1519, 1593, 1638, 1661, 1682, 2994, 3063, 3151, 3160, 3182, 3199, 3258, 3504, 3593
Zero-point energy: 97.5 kcal/mol
Entropy at 298.15 K (vibrations below 60 cm^-1 counted as 60): 397.2 J/(mol K)
Rotational constants (GHz): 4.510, 0.722, 0.644

## C=Cc1ncc(O)cn1, C6H6N2O

Frequencies (harmonic, cm-1): 79, 150, 208, 314, 353, 376, 424, 454, 496, 557, 649, 653, 758, 835, 864, 929, 961, 966, 1023, 1045, 1051, 1178, 1251, 1258, 1305, 1313, 1325, 1440, 1453, 1490, 1612, 1638, 1682, 3145, 3161, 3180, 3197, 3259, 3835
Zero-point energy: 71.3 kcal/mol
Entropy at 298.15 K (vibrations below 60 cm^-1 counted as 60): 360.2 J/(mol K)
Rotational constants (GHz): 5.296, 1.069, 0.889

## C=Cc1ncc(OC(C)=O)cn1, C8H8N2O2

Frequencies (harmonic, cm-1): 41, 53, 72, 89, 117, 176, 220, 313, 356, 386, 420, 476, 494, 553, 595, 646, 650, 664, 778, 840, 856, 915, 963, 968, 977, 1022, 1027, 1048, 1056, 1071, 1212, 1243, 1256, 1264, 1311, 1327, 1410, 1418, 1440, 1480, 1482, 1487, 1599, 1632, 1682, 1830, 3068, 3144, 3161, 3183, 3187, 3197, 3199, 3259
Zero-point energy: 94.8 kcal/mol
Entropy at 298.15 K (vibrations below 60 cm^-1 counted as 60): 441.8 J/(mol K)
Rotational constants (GHz): 3.190, 0.467, 0.425